**Calculated bond dissociation enthalpy by substituent (isolated molecules, 298.15 K, from a machine-learned potential, ±0.5 kcal/mol)**

substituent: molecule; product; bond dissociation enthalpy (kcal/mol)
- amino: NCC(=O)CS; N[CH]C(=O)CS + [H]; 75.9
- vinyl: C=CCC(=O)CS; C=C[CH]C(=O)CS + [H]; 80.4
- acetamido: CC(=O)NCC(=O)CS; CC(=O)N[CH]C(=O)CS + [H]; 80.9
- methoxy: COCC(=O)CS; CO[CH]C(=O)CS + [H]; 84.1
- ethynyl: C#CCC(=O)CS; C#C[CH]C(=O)CS + [H]; 84.4
- methylthio: CSCC(=O)CS; CS[CH]C(=O)CS + [H]; 84.8
- acetoxy: CC(=O)OCC(=O)CS; CC(=O)O[CH]C(=O)CS + [H]; 89.1
- fluoro: O=C(CF)CS; O=C([CH]F)CS + [H]; 91.0
- methoxycarbonyl: COC(=O)CC(=O)CS; COC(=O)[CH]C(=O)CS + [H]; 92.8
- hydroxymethyl: O=C(CS)CCO; O=C([CH]CO)CS + [H]; 93.8
- nitro: O=C(CS)C[N+](=O)[O-]; O=C([CH][N+](=O)[O-])CS + [H]; 94.9
- methylsulfonyl: CS(=O)(=O)CC(=O)CS; CS(=O)(=O)[CH]C(=O)CS + [H]; 99.9

- trimethylsilyl: COC(CC1CCC1)(OC)[Si](C)(C)C; COC([CH]C1CCC1)(OC)[Si](C)(C)C + [H]; 95.7
- dimethylamino: COC(CC1CCC1)(OC)N(C)C; COC([CH]C1CCC1)(OC)N(C)C + [H]; 95.8
- silyl: COC([SiH3])(CC1CCC1)OC; COC([SiH3])([CH]C1CCC1)OC + [H]; 96.7
- dimethylphosphino: COC(CC1CCC1)(OC)P(C)C; COC([CH]C1CCC1)(OC)P(C)C + [H]; 96.8
- allyl: C=CCC(CC1CCC1)(OC)OC; C=CCC([CH]C1CCC1)(OC)OC + [H]; 98.3
- H: COC(CC1CCC1)OC; COC([CH]C1CCC1)OC + [H]; 98.9

- trimethylsilyl: C[Si](C)(C)C(O)C(=O)CO; C[Si](C)(C)C(O)[C]=O + [CH2]O; 83.2
- methyl: CC(O)C(=O)CO; CC(O)[C]=O + [CH2]O; 83.5
- propargyl: C#CCC(O)C(=O)CO; C#CCC(O)[C]=O + [CH2]O; 83.7
- acetoxy: CC(=O)OC(O)C(=O)CO; CC(=O)OC(O)[C]=O + [CH2]O; 83.8
- aminomethyl: NCC(O)C(=O)CO; NCC(O)[C]=O + [CH2]O; 83.9
- cyclobutyl: O=C(CO)C(O)C1CCC1; O=[C]C(O)C1CCC1 + [CH2]O; 84.2
- propynyl: CC#CC(O)C(=O)CO; CC#CC(O)[C]=O + [CH2]O; 84.4
- 4-(trifluoromethyl)phenyl: O=C(CO)C(O)c1ccc(C(F)(F)F)cc1; O=[C]C(O)c1ccc(C(F)(F)F)cc1 + [CH2]O; 84.8
- isopropenyl: C=C(C)C(O)C(=O)CO; C=C(C)C(O)[C]=O + [CH2]O; 85.0
- cyano: N#CC(O)C(=O)CO; N#CC(O)[C]=O + [CH2]O; 85.5
- amino: NC(O)C(=O)CO; NC(O)[C]=O + [CH2]O; 85.6
- methylsulfonyl: CS(=O)(=O)C(O)C(=O)CO; CS(=O)(=O)C(O)[C]=O + [CH2]O; 88.5